**Computed electron affinities of radicals (gas phase, 298.15 K, from a machine-learned potential, ±0.5 kcal/mol)**

radical: anion | electron affinity (kcal/mol)
CS[CH]S(=O)(=O)NCC(C)C: CS[CH-]S(=O)(=O)NCC(C)C | 51.8
CSCS(=O)(=O)[N]CC(C)C: CSCS(=O)(=O)[N-]CC(C)C | 71.1
[NH]C(=O)C1CCCC([N+](=O)[O-])C1: [NH-]C(=O)C1CCCC([N+](=O)[O-])C1 | 75.2
NC(=O)[C]1CCCC([N+](=O)[O-])C1: NC(=O)[C-]1CCCC([N+](=O)[O-])C1 | 42.7
CC(C)C1C[C](C(N)=O)C(=O)O1: CC(C)C1C[C-](C(N)=O)C(=O)O1 | 61.4
CC(C)C1CC(C([NH])=O)C(=O)O1: CC(C)C1CC(C([NH-])=O)C(=O)O1 | 75.6